## Geometry (calculated, gas phase, Å, at the energy minimum)

30
C11H15NO3
C -1.1342 0.5214 -0.6727
H -1.3064 -1.0781 0.7597
H -5.0770 -1.2910 -1.2372
H 5.4708 -0.6064 0.7827
O -3.2800 -0.4167 -0.9832
H -0.8803 -0.1418 -1.5028
H -5.0472 -0.0478 0.0454
O -3.1988 1.7441 -0.3992
N 4.8633 -1.4076 0.7358
H 5.1650 -2.0480 0.0205
H -5.0455 0.4452 -1.6557
C -2.6294 0.7108 -0.6726
C 3.0305 0.1066 1.2263
H -0.9688 0.4991 1.4715
O -0.6218 2.7481 0.2073
H 2.9316 -2.9193 -0.2840
H 0.6357 1.6948 -0.9638
C -4.7093 -0.3122 -0.9530
C 1.6723 0.3950 1.2234
H 0.5291 -2.3954 -0.2909
H 3.7306 0.8084 1.6613
C 3.5034 -1.0861 0.6773
C -0.7194 -0.1661 0.6450
H 1.3218 1.3304 1.6411
C 2.5833 -1.9818 0.1307
C 1.2271 -1.6836 0.1328
H -0.7854 2.3128 -1.8118
C -0.4359 1.8624 -0.8781
C 0.7466 -0.4942 0.6784
H -1.5718 2.8966 0.2657

Structure: COC(=O)[C@@H](CO)Cc1ccc(N)cc1

31
C10H9N7O3S2
N -2.5882 0.7960 -0.4179
C 1.6375 1.3973 -0.1713
N 1.4735 0.0781 -1.9594
O -0.8389 0.4592 3.6472
C -2.6405 -0.0106 -1.4425
H -3.3455 0.2361 -2.2249
C 1.9531 1.7968 1.2342
H 2.6910 1.1080 1.6426
N -0.0989 -2.4903 -0.5237
O 1.4930 -0.3623 3.4053
H -1.0001 -3.5770 -3.5684
N -1.7085 0.5558 0.6000
H 0.4864 1.2292 -3.3977
C -0.1365 -3.2262 -1.6099
H 0.5332 -4.0742 -1.6625
S 0.3207 0.2314 2.8532
H -0.1812 2.1227 1.5712
C 0.7179 1.8433 2.1258
S 0.8179 2.4422 -1.2751
C -0.9494 -0.5077 0.5651
N -0.0429 -0.7480 1.5779
O 0.9792 2.7077 3.1953
C 0.8916 1.1536 -2.4014
C -1.0102 -2.9427 -2.6916
H 0.2017 2.7205 3.7644
H 0.6745 -1.4298 1.3634
N -1.8506 -1.9329 -2.6885
C -1.8136 -1.1610 -1.5733
C -0.9476 -1.4390 -0.5220
N 1.9043 0.2229 -0.6670
H 2.3770 2.8006 1.2516

Structure: O=S(=O)(Nc1nncc2nccnc12)[C@@H](O)Cc1nncs1

59
C18H36N2O2Si
C 1.3292 1.2907 0.1858
Si -0.2715 -2.5363 -1.5913
C 2.3051 0.9929 2.4315
C 1.9861 4.6461 2.3023
H 1.7684 -0.6461 1.1096
H 2.0017 -2.0931 -0.6642
C 0.5818 2.1423 1.2134
C -3.2779 0.4607 -1.0298
C -2.2468 -0.4902 -1.6411
C 0.1632 -2.0123 -3.3378
H 1.0065 -0.0976 -1.3995
H 3.3352 1.1510 2.7521
C -2.0755 -1.9152 0.4728
C -2.7776 -0.9737 1.4540
H 1.7610 -3.8037 -1.0246
H -0.1582 1.2369 -1.3627
H -0.7342 -1.8265 -3.9300
O 2.5165 3.3537 2.1286
H 0.2188 3.0843 0.8010
H 0.7164 -2.8170 -3.8266
H 1.0503 -3.1023 0.4280
C 3.7246 1.6095 -0.2176
H -2.2635 -3.8967 -2.2237
H -0.2818 1.5816 1.5771
H 2.1999 1.8332 -1.7318
H 4.4567 1.5926 -1.0236
H 2.2272 3.1568 -0.5652
H 1.1881 4.8654 1.5875
C 2.2166 0.3422 1.0278
H -1.5060 -4.5452 -0.7679
H 1.8225 0.3463 3.1645
H -3.6796 1.0874 -1.8293
H -2.8517 -1.4579 2.4305
H 1.0469 2.5541 3.3112
C -4.1898 -0.5533 1.0385
H 4.0891 2.2665 0.5778
C 1.5622 2.3273 2.3713
C -1.3140 -1.2080 -0.6623
H -1.6447 0.0556 -2.3725
H -4.6424 -1.0309 -0.8889
H 4.2108 -0.1312 0.7932
H -1.3528 -2.5178 1.0299
H -2.1494 -0.0961 1.5972
H 0.7823 -1.1165 -3.3760
H -4.4903 0.2969 1.6563
N 3.4477 0.2497 0.2491
H -2.7949 1.1330 -0.3178
H -2.7957 -2.6137 0.0386
H -2.7890 -1.2480 -2.2198
C 2.3453 2.0813 -0.6785
H 1.5899 4.7737 3.3147
C -1.3051 -4.0928 -1.7390
H -0.7754 -4.8286 -2.3470
O -0.4789 -0.2606 0.0381
N -4.3880 -0.2062 -0.3644
H 2.7996 5.3496 2.1461
H -4.8908 -1.3592 1.2626
C 0.3961 0.5258 -0.7367
C 1.2800 -2.9103 -0.6214

Structure: CO[C@@H]1C[C@@H]2NCC[C@]2(CO[C@@]2([Si](C)(C)C)CCCNCC2)C1